## Geometry (computed, isolated molecules, Å, at the energy minimum)

21
C7H8F3NO2
C -0.58 -1.57 2.25
O -2.36 2.35 1.39
F 0.28 -1.12 3.16
O -1.37 -0.60 1.76
C -1.65 1.62 0.76
N -1.36 1.49 -0.56
C -0.47 0.32 -0.42
C 1.75 -0.70 -1.24
H 2.81 -0.65 -1.02
H 1.43 1.38 -0.54
C 1.22 0.14 -2.36
H 0.42 -0.27 -2.95
H 0.19 0.77 1.66
H -1.65 2.02 -1.36
H -0.91 -0.60 -0.81
C -0.69 0.46 1.11
H 1.92 0.75 -2.91
H 1.29 -1.67 -1.07
C 0.92 0.51 -0.94
F -1.34 -2.49 2.80
F 0.16 -2.15 1.29

Structure: O=C1N[C@@H](C2CC2)[C@@H]1OC(F)(F)F

27
C12H12ClNO
H -2.50 0.91 -0.52
H -1.08 -1.04 -0.04
C 0.93 1.30 -1.09
H -0.70 -2.57 2.18
C 2.82 -0.48 -2.06
H 1.22 2.38 -2.94
C 2.24 -0.69 -0.81
C 0.59 -0.03 0.99
H 2.54 -1.53 -0.21
C -0.83 -0.66 0.96
C -1.96 0.15 1.49
H 0.60 0.88 1.60
C -2.77 0.97 0.53
C 2.44 0.62 -2.81
O 2.01 -1.70 2.28
C -3.37 -0.25 1.16
C 0.99 -1.26 1.83
N -0.31 -1.71 1.84
C 1.28 0.20 -0.32
H -3.51 -1.12 0.53
H 0.19 2.01 -0.71
H -1.79 0.57 2.48
Cl 3.16 0.88 -4.36
H 3.56 -1.16 -2.44
H -3.11 1.94 0.85
H -4.13 -0.10 1.91
C 1.50 1.52 -2.34

Structure: O=C1N[C@@H](C2CC2)[C@@H]1c1ccc(Cl)cc1

20
C7H10FNO
H -2.63 -1.68 0.62
O 3.27 -0.98 -1.51
C 2.10 0.61 0.09
H -1.74 -0.26 -1.22
C 0.69 0.83 -0.51
H -2.56 1.08 -0.40
H 2.10 0.14 1.08
C -0.60 -0.81 1.11
H -0.59 1.37 1.10
H -0.24 -0.87 2.14
H 0.57 -0.56 -2.30
H -2.64 -0.28 1.71
C -2.13 -0.76 0.87
H -0.14 -1.60 0.52
F 2.91 1.71 0.12
C -1.87 0.25 -0.27
C 2.34 -0.36 -1.08
C -0.49 0.55 0.38
N 1.04 -0.22 -1.48
H 0.62 1.82 -0.97

Structure: O=C1N[C@@H](C2CCC2)[C@@H]1F

20
C7H10FNO
H 1.11 0.51 1.24
H 0.50 2.11 -0.64
C -0.33 0.12 -0.31
C 0.81 -0.31 0.57
H 2.61 -0.54 -0.80
O 2.32 -3.23 0.14
H -1.91 2.77 -0.64
H -1.26 1.30 1.27
C -1.65 1.74 -0.84
N 1.95 -0.91 -0.13
C -0.17 1.41 -1.14
H -2.41 0.13 0.59
C -1.56 0.77 0.37
C 0.65 -1.68 1.28
H 0.14 1.31 -2.19
H -2.30 1.34 -1.61
H 0.91 -1.68 2.33
F -0.56 -2.28 1.12
H -0.64 -0.71 -0.94
C 1.78 -2.18 0.35

Structure: O=C1N[C@@H](C2CCC2)[C@H]1F

30
C13H14FNO
C -0.76 1.39 0.93
H -0.89 -2.53 2.31
C -0.64 -0.01 1.45
H -0.04 -1.72 0.10
C 0.74 0.17 -2.13
H -0.66 2.11 1.75
H 2.43 0.94 0.69
N -1.95 1.66 0.11
C 2.72 -1.13 -1.94
C 1.02 0.80 -0.92
C 0.09 1.81 -0.32
C -0.90 -1.24 0.54
H 3.95 -0.80 -0.22
C 3.05 -0.52 -0.74
C -1.27 2.04 -1.01
H -2.93 1.72 0.33
H -2.49 -2.50 1.55
F 3.55 -2.07 -2.43
C 1.59 -0.80 -2.65
H 0.60 2.76 -0.16
H -1.63 -0.43 3.46
H 1.38 -1.29 -3.59
O -1.63 2.41 -2.10
C -1.77 -0.53 2.38
C 2.19 0.45 -0.24
H -1.62 -0.99 -0.24
H 0.33 -0.12 1.95
C -1.59 -1.92 1.74
H -0.15 0.45 -2.68
H -2.73 -0.09 2.10

Structure: O=C1N[C@@H](C2CCC2)[C@H]1c1ccc(F)cc1

19
C5H8BNO4
H 0.79 -0.97 -1.17
C 0.20 -0.73 -0.29
C -1.67 -1.95 1.02
O 0.25 1.72 -2.42
H 1.62 -1.43 1.32
B 0.54 1.86 -1.10
H 0.64 2.42 -2.95
H -1.64 -1.55 -1.14
H 1.47 2.86 0.27
O 1.28 2.92 -0.68
H -1.24 -1.60 1.95
C 0.93 0.61 1.13
N 0.99 -0.74 0.94
O 1.48 1.38 1.88
O -0.85 -2.89 0.30
H -1.02 1.05 0.24
H -2.72 -2.19 1.03
C -1.03 -1.58 -0.24
C -0.00 0.80 -0.07

Structure: O=C1N[C@@H]([C@@H]2CO2)[C@@H]1B(O)O